A relaxed molecule: calculated positions (bohr); atoms in no particular order

atom x y z
C1 0.590 0.053 0.344
C2 -2.277 -0.022 0.669
O3 -2.885 3.897 -1.501
H4 2.188 -1.678 6.170
N5 -5.486 0.700 -2.546
H6 1.940 1.163 5.013
H7 -6.249 1.762 -3.921
H8 -5.786 -1.168 -2.558
C9 3.496 -0.791 -3.042
O10 0.983 -0.925 -2.120
H11 0.304 3.626 -0.171
H12 4.702 -2.230 -2.187
H13 -2.920 -1.966 0.470
H14 1.275 -3.497 2.127
H15 3.948 -1.500 1.904
H16 -2.733 0.630 2.565
H17 3.384 -1.135 -5.062
H18 4.306 1.069 -2.705
N19 1.298 -0.631 4.843
C20 1.924 -1.552 2.323
C21 -3.539 1.696 -1.226
O22 1.537 2.502 0.605

Bonds of each atom but hydrogen, with their lengths:
C1: C2 2.886, O10 2.680, C20 2.876, O22 2.639
C2: C1 2.886, H13 2.057, H16 2.056, C21 2.852
O3: C21 2.313
N5: H7 1.898, H8 1.892, C21 2.554
C9: O10 2.680, H12 2.063, H17 2.052, H18 2.057
O10: C1 2.680, C9 2.680
N19: H4 1.910, H6 1.913, C20 2.755
C20: C1 2.876, H14 2.060, H15 2.068, N19 2.755
C21: C2 2.852, O3 2.313, N5 2.554
O22: C1 2.639, H11 1.840

Double bond: O3=C21

SMILES: CO[C@](O)(CN)CC(N)=O

Atoms in the order of the SMILES: C9, O10, C1, O22, C20, N19, C2, C21, N5, O3